# Tautomeric equilibria (computed, isolated molecules, 298.15 K, ±0.02 eV)

{"tautomer_a": "CC(O)=C(O)OCS", "tautomer_b": "CC(O)C(=O)OCS", "delta_h_a_to_b_ev": -1.173, "delta_g_a_to_b_ev": -1.160}
{"tautomer_a": "C=C(O)C(O)OCS", "tautomer_b": "CC(O)C(=O)OCS", "delta_h_a_to_b_ev": -1.147, "delta_g_a_to_b_ev": -1.151}
{"tautomer_a": "CC(=O)C(O)OCS", "tautomer_b": "CC(O)C(=O)OCS", "delta_h_a_to_b_ev": -0.526, "delta_g_a_to_b_ev": -0.503}
{"tautomer_a": "CC(=O)C(O)OCS(C)(=O)=O", "tautomer_b": "CC(O)C(=O)OCS(C)(=O)=O", "delta_h_a_to_b_ev": -0.463, "delta_g_a_to_b_ev": -0.454}
{"tautomer_a": "CC(O)=C(O)OCS(C)(=O)=O", "tautomer_b": "CC(O)C(=O)OCS(C)(=O)=O", "delta_h_a_to_b_ev": -0.924, "delta_g_a_to_b_ev": -0.934}
{"tautomer_a": "C=C(O)C(O)OCS(C)(=O)=O", "tautomer_b": "CC(O)C(=O)OCS(C)(=O)=O", "delta_h_a_to_b_ev": -0.900, "delta_g_a_to_b_ev": -0.924}
{"tautomer_a": "CC(=O)C(O)OC=[N+]([O-])O", "tautomer_b": "CC(O)C(=O)OC[N+](=O)[O-]", "delta_h_a_to_b_ev": -1.016, "delta_g_a_to_b_ev": -1.037}
{"tautomer_a": "CC(O)C(=O)OC=[N+]([O-])O", "tautomer_b": "CC(O)C(=O)OC[N+](=O)[O-]", "delta_h_a_to_b_ev": -0.732, "delta_g_a_to_b_ev": -0.705}
{"tautomer_a": "C=C(O)C(O)OC[N+](=O)[O-]", "tautomer_b": "CC(O)C(=O)OC[N+](=O)[O-]", "delta_h_a_to_b_ev": -0.932, "delta_g_a_to_b_ev": -0.973}
{"tautomer_a": "CC(O)=C(O)OC[N+](=O)[O-]", "tautomer_b": "CC(O)C(=O)OC[N+](=O)[O-]", "delta_h_a_to_b_ev": -0.999, "delta_g_a_to_b_ev": -1.013}
{"tautomer_a": "CCC(O)=C(O)OCBr", "tautomer_b": "CCC(O)C(=O)OCBr", "delta_h_a_to_b_ev": -1.033, "delta_g_a_to_b_ev": -1.013}
{"tautomer_a": "CC=C(O)C(O)OCBr", "tautomer_b": "CCC(O)C(=O)OCBr", "delta_h_a_to_b_ev": -0.884, "delta_g_a_to_b_ev": -0.873}
{"tautomer_a": "CCC(=O)C(O)OCBr", "tautomer_b": "CCC(O)C(=O)OCBr", "delta_h_a_to_b_ev": -0.393, "delta_g_a_to_b_ev": -0.382}
{"tautomer_a": "CCC(=O)C(O)OCC#N", "tautomer_b": "CCC(O)C(=O)OCC#N", "delta_h_a_to_b_ev": -0.442, "delta_g_a_to_b_ev": -0.432}
{"tautomer_a": "CCC(O)=C(O)OCC#N", "tautomer_b": "CCC(O)C(=O)OCC#N", "delta_h_a_to_b_ev": -1.049, "delta_g_a_to_b_ev": -1.040}
{"tautomer_a": "CC=C(O)C(O)OCC#N", "tautomer_b": "CCC(O)C(=O)OCC#N", "delta_h_a_to_b_ev": -0.927, "delta_g_a_to_b_ev": -0.916}
{"tautomer_a": "CC=C(O)C(O)OC=C(O)OC", "tautomer_b": "CCC(O)C(=O)OCC(=O)OC", "delta_h_a_to_b_ev": -2.159, "delta_g_a_to_b_ev": -2.137}
{"tautomer_a": "CCC(O)C(=O)OC=C(O)OC", "tautomer_b": "CCC(O)C(=O)OCC(=O)OC", "delta_h_a_to_b_ev": -1.193, "delta_g_a_to_b_ev": -1.193}
{"tautomer_a": "CCC(=O)C(O)OCC(=O)OC", "tautomer_b": "CCC(O)C(=O)OCC(=O)OC", "delta_h_a_to_b_ev": -0.547, "delta_g_a_to_b_ev": -0.518}
{"tautomer_a": "CCC(O)=C(O)OCC(=O)OC", "tautomer_b": "CCC(O)C(=O)OCC(=O)OC", "delta_h_a_to_b_ev": -1.082, "delta_g_a_to_b_ev": -1.073}